Conformers of CC(C)[C@H](CCOc1csc(P(C)C)n1)Nc1cnsc1, computed (isolated molecules, atoms numbered as in the SMILES, hydrogens last, ±0.4 kJ/mol)

conformer,shape,ΔE (kJ/mol)
1,C1-C2-C4-C5 -168°; C2-C4-C5-C6 63°; C4-C5-C6-O7 44°; C5-C6-O7-C8 64°; C6-O7-C8-C9 -160°,0.0
2,C1-C2-C4-C5 -54°; C2-C4-C5-C6 -50°; C4-C5-C6-O7 -52°; C5-C6-O7-C8 -71°; C6-O7-C8-C9 -16°,1.9
3,C1-C2-C4-C5 46°; C2-C4-C5-C6 68°; C4-C5-C6-O7 44°; C5-C6-O7-C8 64°; C6-O7-C8-C9 -159°,4.4
4,C1-C2-C4-C5 -50°; C2-C4-C5-C6 -176°; C4-C5-C6-O7 82°; C5-C6-O7-C8 -171°; C6-O7-C8-C9 -6°,5.2
5,C1-C2-C4-C5 56°; C2-C4-C5-C6 170°; C4-C5-C6-O7 74°; C5-C6-O7-C8 -168°; C6-O7-C8-C9 -9°,9.5